Calculated effects of one substituent (isolated molecules, 298.15 K, ±3 kJ/mol)

**Bond dissociation enthalpy**

| substituent | molecule | product | bond dissociation enthalpy (kJ/mol) |
| --- | --- | --- | --- |
| methylsulfonyl | CS(=O)(=O)c1ccnc(O)c1 | CS(=O)(=O)c1[c]c(O)ncc1 + [H] | 487 |
| phenyl | Oc1cc(-c2ccccc2)ccn1 | Oc1[c]c(-c2ccccc2)ccn1 + [H] | 480 |
| mercapto | Oc1cc(S)ccn1 | Oc1[c]c(S)ccn1 + [H] | 481 |
| methyl | Cc1ccnc(O)c1 | Cc1[c]c(O)ncc1 + [H] | 480 |
| bromo | Oc1cc(Br)ccn1 | Oc1[c]c(Br)ccn1 + [H] | 486 |
| dimethylamino | CN(C)c1ccnc(O)c1 | CN(C)c1[c]c(O)ncc1 + [H] | 477 |
| methoxy | COc1ccnc(O)c1 | COc1[c]c(O)ncc1 + [H] | 481 |
| cyclopropyl | Oc1cc(C2CC2)ccn1 | Oc1[c]c(C2CC2)ccn1 + [H] | 479 |
| aminomethyl | NCc1ccnc(O)c1 | NCc1[c]c(O)ncc1 + [H] | 480 |
| H | 2-hydroxypyridine, Oc1ccccn1 | Oc1[c]cccn1 + [H] | 480 |
| carboxy | O=C(O)c1ccnc(O)c1 | O=C(O)c1[c]c(O)ncc1 + [H] | 486 |
| methylthio | CSc1ccnc(O)c1 | CSc1[c]c(O)ncc1 + [H] | 479 |

**Hydrogenation of the C=O bond with [H][H]**

| substituent | molecule | product | reaction enthalpy (kJ/mol) |
| --- | --- | --- | --- |
| hydroxy | O=C(CO)Cc1ccc(Cl)cc1 | OCC(O)Cc1ccc(Cl)cc1 | -66 |
| acetoxy | CC(=O)OCC(=O)Cc1ccc(Cl)cc1 | CC(=O)OCC(O)Cc1ccc(Cl)cc1 | -74 |
| trimethylsilyl | C[Si](C)(C)CC(=O)Cc1ccc(Cl)cc1 | C[Si](C)(C)CC(O)Cc1ccc(Cl)cc1 | -45 |
| dimethylphosphino | CP(C)CC(=O)Cc1ccc(Cl)cc1 | CP(C)CC(O)Cc1ccc(Cl)cc1 | -60 |
| oxiranyl | O=C(Cc1ccc(Cl)cc1)CC1CO1 | OC(Cc1ccc(Cl)cc1)CC1CO1 | -68 |
| H | CC(=O)Cc1ccc(Cl)cc1 | CC(O)Cc1ccc(Cl)cc1 | -65 |
| carbamoyl | NC(=O)CC(=O)Cc1ccc(Cl)cc1 | NC(=O)CC(O)Cc1ccc(Cl)cc1 | -74 |